Isomers (calculated, isolated molecules, 298.15 K, machine-learned potential, ±2 kJ/mol)

C7H10F3OP:

isomer	relative enthalpy (kJ/mol)
CP(C)CC(=O)/C=C/C(F)(F)F	0
CP(C)/C=C\[C@H](C=O)C(F)(F)F	31
CP(C)C1=C[C@H](OC(F)(F)F)C1	82
CP(C)[C@H]1C=C(OC(F)(F)F)C1	87
CP(C)CC=C=COC(F)(F)F	126
CP(C)[C@H]1[C@H]2[C@@H](OC(F)(F)F)[C@H]21	169

C8H4N2OS:

isomer	relative enthalpy (kJ/mol)
N#Cc1cc(-c2cccs2)on1	0
N#Cc1cc(-c2cccs2)no1	6
CC(=O)C#Cc1sncc1C#N	33